# Conformers, computed (gas phase, atoms numbered as in the SMILES, hydrogens last, ±0.4 kJ/mol)

## O=C(O)[C@@H](O)Cc1cccs1

conformer: shape, ΔE (kJ/mol)
1: O1-C2-O3-H12 -1°; O1-C2-C4-O5 -3°; C2-C4-O5-H14 6°; C2-C4-C6-C7 -52°; C4-C6-C7-C8 109°; hydrogen bond O5-H···O1 2.07 Å, 0.0
2: O1-C2-O3-H12 -2°; O1-C2-C4-O5 -5°; C2-C4-O5-H14 7°; C2-C4-C6-C7 -55°; C4-C6-C7-C8 -75°; hydrogen bond O5-H···O1 2.07 Å, 0.8
3: O1-C2-O3-H12 180°; O1-C2-C4-O5 -172°; C2-C4-O5-H14 93°; C2-C4-C6-C7 -67°; C4-C6-C7-C8 82°; hydrogen bond O3-H···O5 1.95 Å, 4.3
4: O1-C2-O3-H12 -179°; O1-C2-C4-O5 175°; C2-C4-O5-H14 162°; C2-C4-C6-C7 -177°; C4-C6-C7-C8 97°; hydrogen bond O3-H···O5 1.90 Å, 5.7
5: O1-C2-O3-H12 2°; O1-C2-C4-O5 167°; C2-C4-O5-H14 56°; C2-C4-C6-C7 -65°; C4-C6-C7-C8 -82°, 8.6

## C[C@@]1(F)CCC[C@H](NCS(=O)(=O)c2sccc2NCCCO)C1

1: C6-C7-N8-C9 70°; C7-N8-C9-S10 107°; N8-C9-S10-O11 -168°; C9-S10-C13-S14 98°; C16-C17-N18-C19 12°; C1 on C2 axial; F3 on C2 equatorial; N8 on C7 equatorial; hydrogen bond N18-H···O11 2.11 Å, 0.0
2: C6-C7-N8-C9 66°; C7-N8-C9-S10 97°; N8-C9-S10-O11 73°; C9-S10-C13-S14 -92°; C16-C17-N18-C19 -13°; C1 on C2 equatorial; F3 on C2 axial; N8 on C7 axial; hydrogen bond N18-H···O12 2.04 Å, 2.4
3: C6-C7-N8-C9 61°; C7-N8-C9-S10 147°; N8-C9-S10-O11 -61°; C9-S10-C13-S14 88°; C16-C17-N18-C19 23°; C1 on C2 axial; F3 on C2 equatorial; N8 on C7 equatorial; hydrogen bond N18-H···O11 2.09 Å, 4.9
4: C6-C7-N8-C9 -64°; C7-N8-C9-S10 123°; N8-C9-S10-O11 -56°; C9-S10-C13-S14 89°; C16-C17-N18-C19 21°; hydrogen bond N18-H···O11 2.04 Å, 8.4
5: C6-C7-N8-C9 173°; C7-N8-C9-S10 -61°; N8-C9-S10-O11 -165°; C9-S10-C13-S14 95°; C16-C17-N18-C19 19°; hydrogen bond N18-H···O11 2.09 Å, 13.7

## COCC(OC)OC

1: C1-O2-C3-C4 179°; O2-C3-C4-O5 177°; C3-C4-O5-C6 171°; C3-C4-O7-C8 52°, 0.0
2: C1-O2-C3-C4 65°; O2-C3-C4-O5 167°; C3-C4-O5-C6 171°; C3-C4-O7-C8 53°, 0.5
3: C1-O2-C3-C4 -178°; O2-C3-C4-O5 66°; C3-C4-O5-C6 -98°; C3-C4-O7-C8 175°, 2.1
4: C1-O2-C3-C4 177°; O2-C3-C4-O5 -78°; C3-C4-O5-C6 168°; C3-C4-O7-C8 60°, 2.7
5: C1-O2-C3-C4 -89°; O2-C3-C4-O5 -161°; C3-C4-O5-C6 -60°; C3-C4-O7-C8 -169°, 3.5

## CO/C(CC=O)=N\Cc1ccco1

1: C1-O2-C3-C4 -10°; O2-C3-C4-C5 -81°; C3-C4-C5-O6 118°; C3-N7-C8-C9 178°; N7-C8-C9-C10 1°, 0.0
2: C1-O2-C3-C4 5°; O2-C3-C4-C5 174°; C3-C4-C5-O6 126°; C3-N7-C8-C9 176°; N7-C8-C9-C10 -3°, 0.3
3: C1-O2-C3-C4 -11°; O2-C3-C4-C5 -80°; C3-C4-C5-O6 118°; C3-N7-C8-C9 82°; N7-C8-C9-C10 -102°, 2.1
4: C1-O2-C3-C4 8°; O2-C3-C4-C5 175°; C3-C4-C5-O6 127°; C3-N7-C8-C9 -84°; N7-C8-C9-C10 101°, 3.0

## CC[C@@H]1C(=O)NC(=O)[C@@H]1c1ccc(C#N)cc1

1: C1-C2-C3-C4 -172°; C7-C9-C10-C11 119°, 0.0
2: C1-C2-C3-C4 54°; C7-C9-C10-C11 171°, 1.7
3: C1-C2-C3-C4 -76°; C7-C9-C10-C11 129°, 3.6

## CC[C@@H]1C(=O)NC(=O)[C@H]1c1ccc(C#N)cc1

1: C1-C2-C3-C4 -175°; C7-C9-C10-C11 -114°, 0.0
2: C1-C2-C3-C4 59°; C7-C9-C10-C11 41°, 0.9
3: C1-C2-C3-C4 -72°; C7-C9-C10-C11 46°, 2.4
4: C1-C2-C3-C4 -74°; C7-C9-C10-C11 128°, 4.6